A distorted molecule, calculated forces (eV/Å, ±0.009) and positions (Å). Atoms in the order of the SMILES, hydrogens last

CN(Cc1ccccc1)C(=O)CCC#N

Energy above the relaxed shape: 1.673 eV

atom  Fx (eV/Å)  Fy (eV/Å)  Fz (eV/Å)  x (Å)   y (Å)   z (Å)
C1    3.503      -1.363     -1.174     -0.605  -0.844  -1.719
N2    3.016      -0.022     -1.392     -0.225  -1.102  -0.352
C3    -4.455     3.168      -1.926     -1.242  -1.064  0.568
C4    3.696      -0.992     1.283      -1.745  0.382   0.846
C5    -0.116     0.228      1.318      -0.907  1.269   1.579
C6    -1.145     -5.744     -3.145     -1.313  2.608   1.829
C7    0.264      2.304      1.517      -2.451  3.063   1.209
C8    0.398      -3.632     -1.181     -3.245  2.264   0.496
C9    -3.324     3.603      -1.119     -2.852  0.856   0.316
C10   0.025      -0.123     -2.386     1.088   -1.154  0.108
O11   0.137      -0.038     1.281      1.349   -1.221  1.277
C12   -2.534     -0.954     -0.883     2.291   -1.176  -0.948
C13   0.541      0.197      -1.665     3.571   -1.328  -0.167
C14   -0.396     0.764      -0.064     4.711   -1.383  -1.098
N15   0.298      -0.248     -0.052     5.510   -1.278  -1.926
H16   -0.514     0.681      -0.068     -0.918  0.156   -1.902
H17   -1.508     0.728      0.988      0.324   -1.070  -2.376
H18   -1.113     -0.226     -0.157     -1.272  -1.607  -2.043
H19   0.555      -0.556     0.366      -2.154  -1.507  0.123
H20   1.117      -2.107     3.637      -0.981  -1.462  1.435
H21   -0.811     0.572      -0.777     -0.012  0.843   2.105
H22   2.960      3.300      2.807      -0.669  3.145   2.321
H23   -0.399     0.195      -0.443     -2.683  4.092   1.439
H24   -0.835     0.445      -0.201     -4.089  2.591   -0.046
H25   -0.138     -0.586     -0.130     -3.509  0.299   -0.320
H26   0.378      1.043      1.447      2.122   -2.019  -1.724
H27   0.415      -0.001     0.410      2.213   -0.277  -1.574
H28   -0.228     -0.875     1.108      3.577   -2.257  0.328
H29   0.215      0.233      0.596      3.681   -0.499  0.498